Electron affinities of radicals, calculated (isolated molecules, 298.15 K, from a machine-learned potential, ±0.5 kcal/mol)

radical: anion; electron affinity (kcal/mol)
CC(C)(C)N1CC[C](C(N)=O)C1: CC(C)(C)N1CC[C-](C(N)=O)C1; 31.3
CC(C)(C)N1CCC(C([NH])=O)C1: CC(C)(C)N1CCC(C([NH-])=O)C1; 68.7